**Enthalpies of isomers (computed, isolated molecules, 298.15 K)**

C14H27N3O4 (±1.3 kJ/mol)

isomer	enthalpy above the lowest of these (kJ/mol)
CN(C)[C@H]1C[C@H]2COCO[C@@]23[C@H](NO)CN(CCO)[C@@H]3C1	71.7
CN(C)[C@H]1C[C@@H]2COCO[C@]23[C@@H](NO)CN(CCO)[C@H]3C1	70.7
CN(C)[C@H]1C[C@H]2COCO[C@]23[C@@H](NO)CN(CCO)[C@H]3C1	8.7
CN(C)[C@H]1C[C@@H]2COCO[C@]23[C@@H](C1)N(CCO)C[C@@H]3NO	0.0

C9H11NO2S (±1 kJ/mol)

isomer	enthalpy above the lowest of these (kJ/mol)
CC(=O)C/C(Cc1cccs1)=N\O	2.7
CC(=O)C/C(Cc1cccs1)=N/O	0.0

C8H9NOS (±2 kJ/mol)

isomer	enthalpy above the lowest of these (kJ/mol)
c1csc([C@H]2N[C@@H]2[C@H]2CO2)c1	205.5
NC(=O)c1ccc(C2CC2)s1	0.0
C=C/C=C(\CO)c1cscn1	78.6